## Calculated bonds broken and formed (gas phase, 298.15 K, bond dissociation enthalpies in kJ/mol, machine-learned potential, ±2 kJ/mol)

CC#CC(C)(O)O + Cl (hydrogen chloride) → CCl (chloromethane) + CC#CC(O)O; broken C-C in CC#CC(C)(O)O 338.4, Cl-H in Cl (hydrogen chloride) 431.1; formed C-Cl in CCl (chloromethane) 349.7, C-H in CC#CC(O)O 365.4; ΔH 769.5 - 715.1 = 54.4 kJ/mol

ON=Cc1ccnnn1 + N (ammonia) → NC=NO + c1cnnnc1; broken C-C in ON=Cc1ccnnn1 450.5, N-H in N (ammonia) 448.6; formed C-N in NC=NO 432.7, C-H in c1cnnnc1 448.8; ΔH 899.1 - 881.5 = 17.6 kJ/mol

CC(=O)OCCC(C)C#N + F (hydrogen fluoride) → CC(=O)OCCF + CCC#N; broken C-C in CC(=O)OCCC(C)C#N 345.7, F-H in F (hydrogen fluoride) 570.3; formed C-F in CC(=O)OCCF 471.8, C-H in CCC#N 387.3; ΔH 916.0 - 859.1 = 56.9 kJ/mol